Enthalpies of isomers of C10H10N2O (computed, gas phase, 298.15 K, from a machine-learned potential, ±0.6 kcal/mol)

isomer,enthalpy above the lowest of these (kcal/mol)
NCc1cc(-c2ccccc2)on1,38.3
COc1cc(-c2ccccc2)[nH]n1,25.9
N#Cc1ccc(C(=N)CCO)cc1,20.7
CCc1ccc2nc(C=O)[nH]c2c1,0.3
CCC(=O)Nc1cccc(C#N)c1,0.0